Calculated conformers (gas phase, atoms numbered as in the SMILES, hydrogens last, machine-learned potential, ±0.4 kJ/mol)

**C=CC[C@@]12N[C@](F)(C(F)F)C[C@]1(OC(F)(F)F)CCCS2**

{"conformer": "1", "shape": "C1-C2-C3-C4 -106°; C2-C3-C4-N5 59°; N5-C6-C8-F9 177°; C11-C12-O13-C14 -84°; C12-O13-C14-F15 163°; C3 on C4 axial; N5 on C4 equatorial; C11 on C12 axial; O13 on C12 equatorial", "delta_e_kj_per_mol": 0.00}
{"conformer": "2", "shape": "C1-C2-C3-C4 -110°; C2-C3-C4-N5 -175°; N5-C6-C8-F9 46°; C11-C12-O13-C14 -82°; C12-O13-C14-F15 -78°; C3 on C4 axial; N5 on C4 equatorial; C11 on C12 axial; O13 on C12 equatorial", "delta_e_kj_per_mol": 7.91}
{"conformer": "3", "shape": "C1-C2-C3-C4 -111°; C2-C3-C4-N5 57°; N5-C6-C8-F9 -179°; C11-C12-O13-C14 -82°; C12-O13-C14-F15 -80°", "delta_e_kj_per_mol": 7.98}
{"conformer": "4", "shape": "C1-C2-C3-C4 -117°; C2-C3-C4-N5 163°; N5-C6-C8-F9 179°; C11-C12-O13-C14 -78°; C12-O13-C14-F15 -80°", "delta_e_kj_per_mol": 11.26}
{"conformer": "5", "shape": "C1-C2-C3-C4 127°; C2-C3-C4-N5 167°; N5-C6-C8-F9 50°; C11-C12-O13-C14 -71°; C12-O13-C14-F15 159°", "delta_e_kj_per_mol": 17.99}

**CC(C)(C)N(C(=O)c1c[nH]cn1)[C@@H](O)OC(=O)n1cnc(O)n1**

{"conformer": "1", "shape": "C1-C2-N5-C6 48°; C2-N5-C6-O7 12°; N5-C6-C8-C9 -157°; C2-N5-C13-O14 108°; N5-C13-O14-H37 55°; hydrogen bond O14-H···N12 1.80 Å", "delta_e_kj_per_mol": 0.00}
{"conformer": "2", "shape": "C1-C2-N5-C6 162°; C2-N5-C6-O7 13°; N5-C6-C8-C9 -165°; C2-N5-C13-O14 109°; N5-C13-O14-H37 55°; hydrogen bond O14-H···N12 1.82 Å", "delta_e_kj_per_mol": 5.93}
{"conformer": "3", "shape": "C1-C2-N5-C6 -73°; C2-N5-C6-O7 12°; N5-C6-C8-C9 -165°; C2-N5-C13-O14 111°; N5-C13-O14-H37 55°; hydrogen bond O14-H···N12 1.78 Å", "delta_e_kj_per_mol": 5.94}
{"conformer": "4", "shape": "C1-C2-N5-C6 163°; C2-N5-C6-O7 15°; N5-C6-C8-C9 -166°; C2-N5-C13-O14 -43°; N5-C13-O14-H37 -171°; hydrogen bond O14-H···O17 2.19 Å", "delta_e_kj_per_mol": 14.49}
{"conformer": "5", "shape": "C1-C2-N5-C6 78°; C2-N5-C6-O7 -20°; N5-C6-C8-C9 163°; C2-N5-C13-O14 -74°; N5-C13-O14-H37 -78°; hydrogen bond O14-H···N12 2.16 Å", "delta_e_kj_per_mol": 17.90}

**CN(C)C[C@@H](O)[S@](C)=O**

{"conformer": "1", "shape": "C1-N2-C4-C5 170°; N2-C4-C5-O6 -164°; C4-C5-O6-H19 160°; C4-C5-S7-C8 -51°; hydrogen bond O6-H···O9 1.99 Å", "delta_e_kj_per_mol": 0.00}
{"conformer": "2", "shape": "C1-N2-C4-C5 145°; N2-C4-C5-O6 -38°; C4-C5-O6-H19 26°; C4-C5-S7-C8 169°; hydrogen bond O6-H···N2 2.02 Å", "delta_e_kj_per_mol": 2.53}
{"conformer": "3", "shape": "C1-N2-C4-C5 75°; N2-C4-C5-O6 43°; C4-C5-O6-H19 -20°; C4-C5-S7-C8 179°; hydrogen bond O6-H···N2 2.05 Å", "delta_e_kj_per_mol": 5.21}
{"conformer": "4", "shape": "C1-N2-C4-C5 -68°; N2-C4-C5-O6 87°; C4-C5-O6-H19 161°; C4-C5-S7-C8 -55°; hydrogen bond O6-H···O9 2.03 Å", "delta_e_kj_per_mol": 6.80}
{"conformer": "5", "shape": "C1-N2-C4-C5 75°; N2-C4-C5-O6 -67°; C4-C5-O6-H19 174°; C4-C5-S7-C8 -69°; hydrogen bond O6-H···O9 2.15 Å", "delta_e_kj_per_mol": 10.87}

**CC(C)(C)[C@@H]1CCNCC[C@H]1CN**

{"conformer": "1", "shape": "C1-C2-C5-C6 -166°; C10-C11-C12-N13 -55°; C11-C12-N13-H36 71°", "delta_e_kj_per_mol": 0.00}
{"conformer": "2", "shape": "C1-C2-C5-C6 -166°; C10-C11-C12-N13 -165°; C11-C12-N13-H36 64°", "delta_e_kj_per_mol": 1.90}
{"conformer": "3", "shape": "C1-C2-C5-C6 58°; C10-C11-C12-N13 -61°; C11-C12-N13-H36 -169°", "delta_e_kj_per_mol": 3.94}
{"conformer": "4", "shape": "C1-C2-C5-C6 58°; C10-C11-C12-N13 -60°; C11-C12-N13-H36 62°", "delta_e_kj_per_mol": 3.98}
{"conformer": "5", "shape": "C1-C2-C5-C6 -42°; C10-C11-C12-N13 -59°; C11-C12-N13-H36 74°", "delta_e_kj_per_mol": 12.23}

**C#C/C=C\[C@@H](C=O)COC**

{"conformer": "1", "shape": "C3-C4-C5-C6 85°; C4-C5-C6-O7 146°; C4-C5-C8-O9 -53°; C5-C8-O9-C10 -171°", "delta_e_kj_per_mol": 0.00}
{"conformer": "2", "shape": "C3-C4-C5-C6 85°; C4-C5-C6-O7 122°; C4-C5-C8-O9 61°; C5-C8-O9-C10 179°", "delta_e_kj_per_mol": 0.26}
{"conformer": "3", "shape": "C3-C4-C5-C6 129°; C4-C5-C6-O7 -10°; C4-C5-C8-O9 -64°; C5-C8-O9-C10 180°", "delta_e_kj_per_mol": 0.67}
{"conformer": "4", "shape": "C3-C4-C5-C6 100°; C4-C5-C6-O7 122°; C4-C5-C8-O9 50°; C5-C8-O9-C10 67°", "delta_e_kj_per_mol": 3.11}

**OB(O)[C@@H]1N[C@@H]1C(F)(F)F**

{"conformer": "1", "shape": "H11-O1-B2-O3 -178°; O1-B2-O3-H12 2°; O1-B2-C4-N5 -9°; N5-C6-C7-F8 -164°", "delta_e_kj_per_mol": 0.00}
{"conformer": "2", "shape": "H11-O1-B2-O3 -177°; O1-B2-O3-H12 179°; O1-B2-C4-N5 -13°; N5-C6-C7-F8 -162°", "delta_e_kj_per_mol": 11.59}
{"conformer": "3", "shape": "H11-O1-B2-O3 177°; O1-B2-O3-H12 -3°; O1-B2-C4-N5 163°; N5-C6-C7-F8 -159°", "delta_e_kj_per_mol": 12.55}